Reaction enthalpies from bond strengths (computed, isolated molecules, 298.15 K, bond dissociation enthalpies in kJ/mol, ±2 kJ/mol):

CC(C)(C)c1cc([N+](=O)[O-])n[nH]1 + O (water) -> CC(C)(C)O (tert-butanol) + O=[N+]([O-])c1cc[nH]n1: ΔH 48 kJ/mol
  broken: C-C in CC(C)(C)c1cc([N+](=O)[O-])n[nH]1 457, O-H in O (water) 496
  formed: C-O in CC(C)(C)O (tert-butanol) 402, C-H in O=[N+]([O-])c1cc[nH]n1 503

CC(C)CC(=O)CC#N + OO (hydrogen peroxide) -> CC(C)CO + N#CCC(=O)O: ΔH -278 kJ/mol
  broken: C-C in CC(C)CC(=O)CC#N 365, O-O in OO (hydrogen peroxide) 210
  formed: C-O in CC(C)CO 395, C-O in N#CCC(=O)O 458